Computed effects of one substituent (isolated molecules, 298.15 K, ±2 kJ/mol)

Bond dissociation enthalpy

{"substituent": "acetamido", "molecule": "CC(=O)NCNC(=O)C(N)NC(C)=O", "product": "CC(=O)NCN[C]=O + CC(=O)N[CH]N", "bond_dissociation_enthalpy_kj_per_mol": 356.1}
{"substituent": "methylthio", "molecule": "CSCNC(=O)C(N)NC(C)=O", "product": "CSCN[C]=O + CC(=O)N[CH]N", "bond_dissociation_enthalpy_kj_per_mol": 357.2}
{"substituent": "acetyl", "molecule": "CC(=O)CNC(=O)C(N)NC(C)=O", "product": "CC(=O)CN[C]=O + CC(=O)N[CH]N", "bond_dissociation_enthalpy_kj_per_mol": 361.2}
{"substituent": "methyl", "molecule": "CCNC(=O)C(N)NC(C)=O", "product": "CCN[C]=O + CC(=O)N[CH]N", "bond_dissociation_enthalpy_kj_per_mol": 362.9}
{"substituent": "methylsulfonyl", "molecule": "CC(=O)NC(N)C(=O)NCS(C)(=O)=O", "product": "CC(=O)N[CH]N + CS(=O)(=O)CN[C]=O", "bond_dissociation_enthalpy_kj_per_mol": 366.7}

{"substituent": "amino", "molecule": "CC(CN)C(=O)O", "product": "[CH2]C(CN)C(=O)O + [H]", "bond_dissociation_enthalpy_kj_per_mol": 427.0}
{"substituent": "methyl", "molecule": "CCC(C)C(=O)O", "product": "[CH2]C(CC)C(=O)O + [H]", "bond_dissociation_enthalpy_kj_per_mol": 427.4}
{"substituent": "hydroxy", "molecule": "CC(CO)C(=O)O", "product": "[CH2]C(CO)C(=O)O + [H]", "bond_dissociation_enthalpy_kj_per_mol": 427.7}
{"substituent": "tert-butyl", "molecule": "CC(CC(C)(C)C)C(=O)O", "product": "[CH2]C(CC(C)(C)C)C(=O)O + [H]", "bond_dissociation_enthalpy_kj_per_mol": 428.1}
{"substituent": "chloro", "molecule": "CC(CCl)C(=O)O", "product": "[CH2]C(CCl)C(=O)O + [H]", "bond_dissociation_enthalpy_kj_per_mol": 429.1}

Imine formation with methylamine with CN

{"substituent": "methylsulfonyl", "molecule": "CS(=O)(=O)CC(=O)Cc1ccccc1", "product": "CN=C(Cc1ccccc1)CS(C)(=O)=O + O", "reaction_enthalpy_kj_per_mol": -8.7}
{"substituent": "vinyl", "molecule": "C=CCC(=O)Cc1ccccc1", "product": "C=CCC(Cc1ccccc1)=NC + O", "reaction_enthalpy_kj_per_mol": -2.7}
{"substituent": "cyclopropyl", "molecule": "O=C(Cc1ccccc1)CC1CC1", "product": "CN=C(Cc1ccccc1)CC1CC1 + O", "reaction_enthalpy_kj_per_mol": 1.1}
{"substituent": "methyl", "molecule": "CCC(=O)Cc1ccccc1", "product": "CCC(Cc1ccccc1)=NC + O", "reaction_enthalpy_kj_per_mol": 3.4}
{"substituent": "benzyl", "molecule": "O=C(CCc1ccccc1)Cc1ccccc1", "product": "CN=C(CCc1ccccc1)Cc1ccccc1 + O", "reaction_enthalpy_kj_per_mol": 4.8}